Calculated reaction thermochemistry (gas phase, 298.15 K, ±0.03 eV)

{"reaction": "Cc1ccc(C=CC(O)P(C)C)cc1 + Br -> Cc1ccc(C(Br)CC(O)P(C)C)cc1", "type": "addition of hydrogen bromide to the C=C bond", "reaction_enthalpy_ev": -0.635}